## Enthalpies of homolysis, computed (gas phase, 298.15 K, ±0.6 kcal/mol)

### CCNC(=O)c1cccc(Br)c1

bond: radicals formed; enthalpy of homolysis (kcal/mol)
- C-H: CCNC(=O)c1cc[c]c(Br)c1 + hydrogen atom, [H]; 114.2
- C-H: CCNC(=O)c1c[c]cc(Br)c1 + hydrogen atom, [H]; 112.9
- C-H: CCNC(=O)c1[c]c(Br)ccc1 + hydrogen atom, [H]; 111.9
- C-H: CCNC(=O)c1[c]ccc(Br)c1 + hydrogen atom, [H]; 111.5
- N-H: CC[N]C(=O)c1cccc(Br)c1 + hydrogen atom, [H]; 106.3
- C-H: [CH2]CNC(=O)c1cccc(Br)c1 + hydrogen atom, [H]; 102.5
- C-C: CCN[C]=O + Brc1c[c]ccc1; 100.8
- C-N: CC[NH] + O=[C]c1cccc(Br)c1; 96.7
- C-N: ethyl radical, [CH2]C + [NH]C(=O)c1cccc(Br)c1; 94.7
- C-H: C[CH]NC(=O)c1cccc(Br)c1 + hydrogen atom, [H]; 92.5
- C-C: methyl radical, [CH3] + [CH2]NC(=O)c1cccc(Br)c1; 83.5
- C-Br: CCNC(=O)c1c[c]ccc1 + bromine atom, [Br]; 81.9

### CCNC(=O)c1cccc(C(C)C)c1

- C-H: CCNC(=O)c1c[c]cc(C(C)C)c1 + hydrogen atom, [H]; 112.6
- C-H: CCNC(=O)c1cc[c]c(C(C)C)c1 + hydrogen atom, [H]; 112.3
- C-H: CCNC(=O)c1[c]ccc(C(C)C)c1 + hydrogen atom, [H]; 110.9
- C-H: CCNC(=O)c1[c]c(C(C)C)ccc1 + hydrogen atom, [H]; 110.2
- N-H: CC[N]C(=O)c1cccc(C(C)C)c1 + hydrogen atom, [H]; 106.2
- C-H: [CH2]CNC(=O)c1cccc(C(C)C)c1 + hydrogen atom, [H]; 102.2
- C-H: [CH2]C(C)c1cccc(C(=O)NCC)c1 + hydrogen atom, [H]; 101.6
- C-C: CCNC(=O)c1c[c]ccc1 + isopropyl radical, C[CH]C; 101.2
- C-C: CCN[C]=O + CC(C)c1c[c]ccc1; 101.1
- C-N: CC[NH] + CC(C)c1cccc([C]=O)c1; 96.1
- C-N: ethyl radical, [CH2]C + CC(C)c1cccc(C([NH])=O)c1; 94.2
- C-H: C[CH]NC(=O)c1cccc(C(C)C)c1 + hydrogen atom, [H]; 92.6
- C-H: CCNC(=O)c1cccc([C](C)C)c1 + hydrogen atom, [H]; 86.9
- C-C: methyl radical, [CH3] + [CH2]NC(=O)c1cccc(C(C)C)c1; 83.2
- C-C: C[CH]c1cccc(C(=O)NCC)c1 + methyl radical, [CH3]; 76.8

### CCNC(=O)c1cccc(C=O)c1

- C-H: CCNC(=O)c1cc[c]c(C=O)c1 + hydrogen atom, [H]; 113.6
- C-H: CCNC(=O)c1c[c]cc(C=O)c1 + hydrogen atom, [H]; 113.2
- C-H: CCNC(=O)c1[c]c(C=O)ccc1 + hydrogen atom, [H]; 112.0
- C-H: CCNC(=O)c1[c]ccc(C=O)c1 + hydrogen atom, [H]; 111.2
- N-H: CC[N]C(=O)c1cccc(C=O)c1 + hydrogen atom, [H]; 106.6
- C-H: [CH2]CNC(=O)c1cccc(C=O)c1 + hydrogen atom, [H]; 102.5
- C-C: CCN[C]=O + O=Cc1c[c]ccc1; 101.4
- C-C: CCNC(=O)c1c[c]ccc1 + formyl radical, [CH]=O; 99.3
- C-N: CC[NH] + O=[C]c1cccc(C=O)c1; 97.3
- C-N: ethyl radical, [CH2]C + [NH]C(=O)c1cccc(C=O)c1; 95.0
- C-H: C[CH]NC(=O)c1cccc(C=O)c1 + hydrogen atom, [H]; 93.1
- C-H: CCNC(=O)c1cccc([C]=O)c1 + hydrogen atom, [H]; 91.2
- C-C: methyl radical, [CH3] + [CH2]NC(=O)c1cccc(C=O)c1; 83.3